One bond to hydrogen stretched or pressed, calculated positions (Å) and forces (eV/Å, ±0.009). Atoms in the order of the SMILES, hydrogens last

molecule	bond	relaxed length (Å)	length (Å)	force on H, away from its neighbour (eV/Å)	energy above the relaxed shape (eV)
N#C[C@@H]1CC[C@@H](c2ccc(Cl)cc2)C1	C4–H17	1.091	1.004	3.663	0.146
O=C(O)C[C@@H]1CCCO1	C7–H16	1.090	1.200	-2.622	0.160

**N#C[C@@H]1CC[C@@H](c2ccc(Cl)cc2)C1**

atom x y z Fx Fy Fz
N1 0.079 -1.713 4.178 0.000 0.002 0.002
C2 -0.447 -1.739 3.148 -0.014 0.009 0.011
C3 -1.074 -1.750 1.823 0.032 0.018 0.056
C4 -0.179 -2.474 0.809 1.898 0.554 2.830
C5 0.933 -1.460 0.516 0.023 0.023 0.083
C6 0.305 -0.054 0.740 0.010 0.010 -0.019
C7 0.326 0.844 -0.468 -0.010 -0.024 0.017
C8 0.813 2.146 -0.384 0.010 0.018 0.010
C9 0.811 2.992 -1.489 -0.003 -0.014 -0.015
C10 0.314 2.523 -2.696 0.010 0.041 0.014
Cl11 0.304 3.564 -4.080 0.002 -0.002 0.002
C12 -0.177 1.229 -2.812 -0.003 -0.045 0.006
C13 -0.166 0.401 -1.698 -0.010 0.001 -0.029
C14 -1.132 -0.334 1.235 0.010 -0.005 0.012
H15 -2.060 -2.203 1.918 0.006 -0.005 -0.005
H16 0.193 -3.430 1.171 0.044 0.017 0.070
H17 -0.728 -2.645 -0.014 -2.005 -0.612 -3.004
H18 1.333 -1.571 -0.490 -0.005 -0.006 -0.023
H19 1.757 -1.604 1.213 0.012 0.010 -0.016
H20 0.852 0.448 1.538 0.003 -0.004 0.009
H21 1.201 2.509 0.558 -0.002 -0.003 -0.004
H22 1.192 4.000 -1.418 -0.002 0.002 -0.001
H23 -0.557 0.881 -3.761 0.003 0.004 0.006
H24 -0.546 -0.609 -1.794 0.002 0.017 0.002
H25 -1.484 0.415 1.942 -0.004 -0.005 -0.005
H26 -1.818 -0.351 0.388 -0.007 -0.001 -0.009

**O=C(O)C[C@@H]1CCCO1**

atom x y z Fx Fy Fz
O1 -1.459 0.102 3.001 0.030 0.023 -0.058
C2 -0.911 0.592 2.052 -0.012 -0.008 0.057
O3 0.333 1.093 2.144 -0.016 -0.017 0.011
C4 -1.553 0.724 0.685 -0.031 0.005 0.010
C5 -0.683 0.247 -0.466 -0.010 0.007 -0.016
C6 -0.173 -1.181 -0.377 -0.045 -0.018 -0.104
C7 1.057 -1.120 -1.275 -0.678 -0.050 -2.245
C8 1.624 0.255 -0.945 -0.011 0.005 -0.062
O9 0.506 1.061 -0.524 0.001 -0.007 -0.004
H10 0.609 1.357 1.246 0.002 0.006 -0.005
H11 -1.795 1.778 0.528 0.000 -0.013 0.000
H12 -2.485 0.164 0.701 0.021 0.005 -0.002
H13 -1.236 0.384 -1.400 0.006 -0.005 0.003
H14 0.111 -1.416 0.651 0.029 0.001 0.001
H15 -0.916 -1.905 -0.704 0.010 0.013 0.010
H16 0.730 -1.171 -2.428 0.717 0.100 2.520
H17 1.773 -1.915 -1.085 -0.007 -0.030 -0.101
H18 2.099 0.744 -1.792 0.007 0.004 -0.001
H19 2.336 0.205 -0.118 -0.016 -0.024 -0.014